Calculated electron affinities of radicals (gas phase, 298.15 K, ±2 kJ/mol)

radical,anion,electron affinity (kJ/mol)
CSc1c[nH]c2cc(C[NH])ccc12,CSc1c[nH]c2cc(C[NH-])ccc12,108.1
COc1ccc([SiH2][CH]C(N)=O)cc1,COc1ccc([SiH2][CH-]C(N)=O)cc1,219.9
CSC1=C[N]c2cc(CN)ccc21,CSc1c[n-]c2cc(CN)ccc12,244.1
N=C([CH]C(=O)O)OCN,N=C([CH-]C(=O)O)OCN,260.0
N=C(CC([O])=O)OCN,N=C(CC(=O)[O-])OCN,384.5